**Conformers, computed (isolated molecules, atoms numbered as in the SMILES, hydrogens last, ±0.4 kJ/mol)**

CCOC(=O)OCN:

conformer,shape,relative energy (kJ/mol)
1,C1-C2-O3-C4 180°; C2-O3-C4-O5 0°; O3-C4-O6-C7 -180°; C4-O6-C7-N8 180°; O6-C7-N8-H16 -61°,0.0
2,C1-C2-O3-C4 -82°; C2-O3-C4-O5 -2°; O3-C4-O6-C7 179°; C4-O6-C7-N8 179°; O6-C7-N8-H16 61°,0.1
3,C1-C2-O3-C4 -82°; C2-O3-C4-O5 -2°; O3-C4-O6-C7 -1°; C4-O6-C7-N8 180°; O6-C7-N8-H16 -61°,11.4
4,C1-C2-O3-C4 180°; C2-O3-C4-O5 0°; O3-C4-O6-C7 0°; C4-O6-C7-N8 -180°; O6-C7-N8-H16 -61°,11.6
5,C1-C2-O3-C4 -180°; C2-O3-C4-O5 179°; O3-C4-O6-C7 180°; C4-O6-C7-N8 179°; O6-C7-N8-H16 61°,13.5

CCOC(=O)OCP(C)C:

conformer,shape,relative energy (kJ/mol)
1,C1-C2-O3-C4 -81°; C2-O3-C4-O5 -2°; O3-C4-O6-C7 -177°; C4-O6-C7-P8 101°; O6-C7-P8-C9 51°,0.0
2,C1-C2-O3-C4 -81°; C2-O3-C4-O5 -3°; O3-C4-O6-C7 177°; C4-O6-C7-P8 -102°; O6-C7-P8-C9 50°,0.6
3,C1-C2-O3-C4 180°; C2-O3-C4-O5 0°; O3-C4-O6-C7 180°; C4-O6-C7-P8 180°; O6-C7-P8-C9 -51°,1.9
4,C1-C2-O3-C4 82°; C2-O3-C4-O5 2°; O3-C4-O6-C7 -179°; C4-O6-C7-P8 -180°; O6-C7-P8-C9 -50°,1.9

CCOC(=O)OCS:

conformer,shape,relative energy (kJ/mol)
1,C1-C2-O3-C4 -178°; C2-O3-C4-O5 0°; O3-C4-O6-C7 -177°; C4-O6-C7-S8 76°; O6-C7-S8-H16 -79°,0.0
2,C1-C2-O3-C4 -81°; C2-O3-C4-O5 -2°; O3-C4-O6-C7 -178°; C4-O6-C7-S8 77°; O6-C7-S8-H16 -80°,0.1
3,C1-C2-O3-C4 -82°; C2-O3-C4-O5 -2°; O3-C4-O6-C7 177°; C4-O6-C7-S8 -76°; O6-C7-S8-H16 80°,0.3
4,C1-C2-O3-C4 -176°; C2-O3-C4-O5 0°; O3-C4-O6-C7 -174°; C4-O6-C7-S8 79°; O6-C7-S8-H16 76°,3.9
5,C1-C2-O3-C4 -178°; C2-O3-C4-O5 0°; O3-C4-O6-C7 -179°; C4-O6-C7-S8 -176°; O6-C7-S8-H16 -73°,10.3

CCOC(=O)OCS(C)(=O)=O:

conformer,shape,relative energy (kJ/mol)
1,C1-C2-O3-C4 81°; C2-O3-C4-O5 4°; O3-C4-O6-C7 171°; C4-O6-C7-S8 -96°; O6-C7-S8-C9 -62°,0.0
2,C1-C2-O3-C4 180°; C2-O3-C4-O5 -1°; O3-C4-O6-C7 -171°; C4-O6-C7-S8 99°; O6-C7-S8-C9 62°,0.8
3,C1-C2-O3-C4 -179°; C2-O3-C4-O5 -1°; O3-C4-O6-C7 -177°; C4-O6-C7-S8 -97°; O6-C7-S8-C9 67°,1.7
4,C1-C2-O3-C4 179°; C2-O3-C4-O5 -2°; O3-C4-O6-C7 -177°; C4-O6-C7-S8 75°; O6-C7-S8-C9 -107°,2.0
5,C1-C2-O3-C4 -81°; C2-O3-C4-O5 -2°; O3-C4-O6-C7 179°; C4-O6-C7-S8 170°; O6-C7-S8-C9 56°,5.7

CCOC(=O)OCc1ccc(C(F)(F)F)cc1:

conformer,shape,relative energy (kJ/mol)
1,C1-C2-O3-C4 -81°; C2-O3-C4-O5 -2°; O3-C4-O6-C7 -177°; C4-O6-C7-C8 83°; O6-C7-C8-C9 -100°,0.0
2,C1-C2-O3-C4 178°; C2-O3-C4-O5 0°; O3-C4-O6-C7 177°; C4-O6-C7-C8 -83°; O6-C7-C8-C9 -78°,0.1
3,C1-C2-O3-C4 -82°; C2-O3-C4-O5 -2°; O3-C4-O6-C7 176°; C4-O6-C7-C8 -82°; O6-C7-C8-C9 -79°,0.4
4,C1-C2-O3-C4 -84°; C2-O3-C4-O5 -1°; O3-C4-O6-C7 179°; C4-O6-C7-C8 180°; O6-C7-C8-C9 -46°,4.0
5,C1-C2-O3-C4 180°; C2-O3-C4-O5 0°; O3-C4-O6-C7 -180°; C4-O6-C7-C8 -179°; O6-C7-C8-C9 -90°,4.5

CCOC(=O)OCc1ccc(N)cc1:

conformer,shape,relative energy (kJ/mol)
1,C1-C2-O3-C4 81°; C2-O3-C4-O5 2°; O3-C4-O6-C7 176°; C4-O6-C7-C8 -82°; O6-C7-C8-C9 -81°,0.0
2,C1-C2-O3-C4 178°; C2-O3-C4-O5 0°; O3-C4-O6-C7 176°; C4-O6-C7-C8 -83°; O6-C7-C8-C9 -81°,0.1
3,C1-C2-O3-C4 -82°; C2-O3-C4-O5 -2°; O3-C4-O6-C7 175°; C4-O6-C7-C8 -81°; O6-C7-C8-C9 101°,0.4
4,C1-C2-O3-C4 82°; C2-O3-C4-O5 1°; O3-C4-O6-C7 -174°; C4-O6-C7-C8 80°; O6-C7-C8-C9 77°,0.7
5,C1-C2-O3-C4 -83°; C2-O3-C4-O5 -2°; O3-C4-O6-C7 178°; C4-O6-C7-C8 -180°; O6-C7-C8-C9 -108°,4.2